Reaction enthalpies from bond strengths, calculated (gas phase, 298.15 K, bond dissociation enthalpies in kJ/mol, from a machine-learned potential, ±2 kJ/mol):

CN(CC1CC1)C(=O)CS(C)(=O)=O + [H][H] (hydrogen) -> CS(=O)(=O)CC=O + CNCC1CC1: ΔH 60.6 kJ/mol
  broken: C-N in CN(CC1CC1)C(=O)CS(C)(=O)=O 400.3, H-H in [H][H] (hydrogen) 435.4
  formed: C-H in CS(=O)(=O)CC=O 380.8, N-H in CNCC1CC1 394.3

CN(CC1CC1)C(=O)Cc1ccccc1 + C (methane) -> CC(=O)Cc1ccccc1 ((2-oxopropyl)benzene) + CNCC1CC1: ΔH 74.1 kJ/mol
  broken: C-N in CN(CC1CC1)C(=O)Cc1ccccc1 385.4, C-H in C (methane) 438.0
  formed: C-C in CC(=O)Cc1ccccc1 ((2-oxopropyl)benzene) 355.0, N-H in CNCC1CC1 394.3